Geometry and vibrations (computed, gas phase, Å, at the energy minimum)

C=C[C@H](N/C=C\C(F)F)c1ccco1, C10H11F2NO:

Harmonic vibrations (cm^-1): 10, 45, 51, 62, 81, 99, 160, 177, 239, 276, 317, 357, 400, 494, 532, 543, 559, 609, 630, 634, 667, 690, 747, 815, 832, 841, 885, 899, 932, 954, 959, 974, 996, 1022, 1032, 1033, 1055, 1086, 1103, 1160, 1192, 1218, 1238, 1260, 1290, 1306, 1326, 1352, 1368, 1404, 1421, 1451, 1460, 1519, 1550, 1637, 1692, 1709, 3010, 3126, 3156, 3177, 3182, 3235, 3248, 3258, 3268, 3293, 3586
Zero-point energy: 514 kJ/mol
Entropy at 298.15 K (vibrations below 60 cm^-1 counted as 60): 490.8 J/(mol K)
Rotational constants (GHz): 0.994, 0.455, 0.359

25
C=C[C@H](N/C=C\C(F)F)c1ccco1
C 3.1616 0.1560 -0.0263
C 2.2511 -0.0861 0.9128
C 0.8662 -0.6220 0.6503
N 0.5337 -0.5793 -0.7536
C -0.4747 -1.3689 -1.2343
C -1.2140 -1.1484 -2.3362
C -1.0983 0.0851 -3.1456
F -1.4627 1.1978 -2.4203
F 0.1980 0.3297 -3.5219
C -0.1519 0.1138 1.4720
C -1.2491 0.8416 1.1482
C -1.8106 1.2829 2.3932
C -1.0131 0.7857 3.3660
O 0.0104 0.0659 2.8238
H 4.1325 0.5456 0.2408
H 2.9655 -0.0348 -1.0718
H 2.4736 0.1036 1.9549
H 0.8476 -1.6738 0.9575
H 0.6423 0.3248 -1.1877
H -0.6371 -2.2729 -0.6605
H -1.9345 -1.8875 -2.6445
H -1.7056 0.0761 -4.0466
H -1.6143 1.0351 0.1547
H -2.6887 1.8863 2.5369
H -1.0277 0.8439 4.4382

C=C[C@H](N/C=C/C(F)F)c1cccs1, C10H11F2NS:

Harmonic vibrations (cm^-1): 31, 36, 46, 73, 95, 118, 127, 161, 235, 257, 297, 320, 393, 435, 444, 467, 492, 544, 594, 606, 625, 650, 685, 710, 744, 776, 805, 844, 874, 916, 960, 965, 981, 1021, 1043, 1059, 1062, 1076, 1089, 1103, 1181, 1212, 1243, 1251, 1292, 1318, 1319, 1341, 1353, 1363, 1403, 1449, 1452, 1480, 1520, 1577, 1692, 1725, 3008, 3089, 3150, 3163, 3170, 3203, 3208, 3225, 3246, 3255, 3632
Zero-point energy: 504 kJ/mol
Entropy at 298.15 K (vibrations below 60 cm^-1 counted as 60): 500.7 J/(mol K)
Rotational constants (GHz): 0.876, 0.375, 0.304

25
C=C[C@H](N/C=C/C(F)F)c1cccs1
C 2.0436 -2.6491 0.5908
C 2.1992 -1.4436 0.0501
C 1.0916 -0.4544 -0.2131
N 1.4735 0.8091 0.3898
C 0.7812 1.9656 0.1355
C -0.1768 2.1422 -0.7859
C -0.7604 3.4803 -0.9862
F -2.1167 3.4564 -0.8214
F -0.5602 3.9244 -2.2651
C -0.2705 -0.9379 0.2072
C -1.2044 -1.5740 -0.5608
C -2.3715 -1.9330 0.1694
C -2.2968 -1.5573 1.4792
S -0.8165 -0.7699 1.8278
H 2.8935 -3.2988 0.7396
H 1.0708 -3.0152 0.8883
H 3.1844 -1.0992 -0.2438
H 1.0476 -0.2861 -1.2953
H 1.9335 0.7474 1.2812
H 1.0990 2.8057 0.7414
H -0.5645 1.3424 -1.3998
H -0.3558 4.2319 -0.3086
H -1.0610 -1.7732 -1.6131
H -3.2271 -2.4308 -0.2591
H -3.0357 -1.6829 2.2520

C=C[C@H](N/C=C\C(F)F)c1cccs1, C10H11F2NS:

Harmonic vibrations (cm^-1): 16, 28, 43, 62, 68, 104, 127, 178, 209, 275, 319, 354, 372, 404, 454, 498, 530, 592, 606, 646, 660, 665, 707, 713, 731, 772, 800, 844, 873, 916, 951, 956, 970, 1005, 1014, 1039, 1060, 1098, 1118, 1148, 1163, 1192, 1218, 1242, 1294, 1306, 1318, 1331, 1371, 1388, 1401, 1438, 1462, 1481, 1511, 1581, 1693, 1715, 2988, 3071, 3146, 3164, 3185, 3207, 3225, 3232, 3241, 3254, 3593
Zero-point energy: 504 kJ/mol
Entropy at 298.15 K (vibrations below 60 cm^-1 counted as 60): 503.9 J/(mol K)
Rotational constants (GHz): 0.998, 0.314, 0.263

25
C=C[C@H](N/C=C\C(F)F)c1cccs1
C 2.8412 -1.6999 0.0215
C 1.5805 -1.4842 -0.3449
C 0.8533 -0.1979 -0.0712
N -0.2760 -0.4907 0.8086
C -1.0674 0.5588 1.2344
C -1.8987 0.5480 2.2866
C -2.1030 -0.6378 3.1564
F -0.9026 -1.1940 3.5344
F -2.7443 -0.2773 4.2965
C 0.3742 0.4349 -1.3460
C 0.9507 1.4625 -2.0380
C 0.2691 1.7628 -3.2499
C -0.8126 0.9545 -3.4468
S -1.0126 -0.1673 -2.1679
H 3.4094 -0.9408 0.5430
H 3.3379 -2.6345 -0.1931
H 1.0120 -2.2458 -0.8665
H 1.5581 0.5014 0.3958
H -0.0494 -1.1603 1.5272
H -1.0156 1.4412 0.6098
H -2.5065 1.4123 2.4995
H -2.6768 -1.4436 2.6964
H 1.8330 1.9799 -1.6911
H 0.5610 2.5458 -3.9321
H -1.5149 0.9720 -4.2628

C=C[C@H](N/C=C/C(N)=O)B(O)O, C6H11BN2O3:

Harmonic vibrations (cm^-1): 45, 53, 62, 81, 102, 162, 180, 202, 243, 251, 311, 352, 389, 427, 453, 493, 505, 539, 568, 598, 622, 643, 664, 682, 746, 807, 853, 933, 940, 975, 1010, 1023, 1030, 1045, 1085, 1094, 1140, 1213, 1256, 1272, 1309, 1319, 1332, 1385, 1424, 1451, 1458, 1537, 1624, 1677, 1680, 1748, 2934, 3135, 3159, 3187, 3203, 3234, 3600, 3642, 3735, 3819, 3855
Zero-point energy: 481 kJ/mol
Entropy at 298.15 K (vibrations below 60 cm^-1 counted as 60): 481.7 J/(mol K)
Rotational constants (GHz): 1.800, 0.419, 0.352

23
C=C[C@H](N/C=C/C(N)=O)B(O)O
C 0.8253 1.4808 -1.8759
C 1.1951 0.5110 -1.0378
C 0.4130 -0.7549 -0.8168
N 0.4576 -1.2119 0.5535
C -0.2473 -0.5959 1.5401
C -0.8876 0.5876 1.4592
C -1.5775 1.0837 2.6580
N -2.1923 2.3007 2.5035
O -1.6465 0.4729 3.7136
B 0.9288 -1.8960 -1.8005
O 1.3031 -1.6361 -3.0777
O 0.9653 -3.1696 -1.3290
H -0.1281 1.4452 -2.3899
H 1.4530 2.3415 -2.0524
H 2.1404 0.5773 -0.5101
H -0.6323 -0.5551 -1.1061
H 0.6635 -2.1857 0.6865
H -0.2745 -1.1178 2.4886
H -0.8953 1.1797 0.5559
H -1.9304 2.8972 1.7418
H -2.5306 2.7353 3.3427
H 1.3187 -0.6929 -3.2630
H 1.2785 -3.7970 -1.9842